Distorted molecules: computed positions (bohr), relaxed positions (bohr), forces (hartree/bohr, ±0.00018) and work on the way back, half of force times distance (hartree); atoms in the order of the SMILES, hydrogens last

**CCC(=S)CF**

13
positions, relaxed positions, forces, work
C 1.500 2.380 -0.623 1.429 2.451 -0.901 -0.0673 0.0940 -0.1098 0.0210
C 1.732 -0.034 0.508 1.855 -0.006 0.569 0.1635 0.0308 0.0603 0.0123
C 0.085 -1.755 -0.240 -0.073 -1.957 -0.132 -0.1250 -0.1718 -0.0422 0.0249
S 0.675 -4.667 -1.803 0.546 -4.486 -1.742 -0.0080 0.0685 0.0305 0.0076
C -2.745 -1.480 0.586 -2.775 -1.404 0.577 0.0346 0.1074 -0.0430 0.0038
F -2.897 0.232 2.586 -2.923 0.273 2.585 0.0054 -0.0067 0.0167 -0.0002
H 1.475 2.017 -2.874 1.594 2.118 -2.926 0.0027 0.0145 0.0456 -0.0003
H 2.982 3.850 -0.339 2.837 3.847 -0.359 -0.0126 -0.0172 0.0073 0.0009
H -0.670 3.392 -0.354 -0.428 3.240 -0.510 0.0647 -0.0284 -0.0002 0.0100
H 3.780 -0.839 0.130 3.723 -0.767 0.182 -0.0361 0.0165 0.0026 0.0017
H 1.878 0.449 2.490 1.696 0.377 2.588 -0.0141 -0.0167 0.0162 0.0027
H -3.922 -0.369 -0.803 -3.736 -0.544 -1.032 0.0194 -0.0182 -0.0048 0.0039
H -3.775 -3.002 0.972 -3.746 -3.137 1.099 -0.0273 -0.0726 0.0210 0.0058

Sum of the work: 0.0942 hartree. Energy above the relaxed shape: 0.0944 hartree

**CC#CC[C@@H](CN)C(=O)OC**

24
positions, relaxed positions, forces, work
C -6.395 -0.430 2.923 -6.405 -0.468 2.938 0.0156 -0.0189 0.0083 0.0003
C -3.792 0.502 2.686 -3.829 0.486 2.706 -0.0001 0.0035 0.0013 0.0000
C -1.646 1.264 2.481 -1.697 1.277 2.526 -0.0197 -0.0041 0.0085 0.0007
C 0.923 2.152 2.243 0.902 2.171 2.214 0.0036 0.0191 -0.0153 0.0004
C 2.439 0.458 0.469 2.485 0.432 0.506 0.0409 -0.0154 0.0315 0.0017
C 2.901 -2.163 1.684 2.888 -2.162 1.665 -0.0201 0.0003 -0.0400 0.0005
N 4.712 -3.633 0.146 4.668 -3.630 0.149 -0.0304 0.0310 -0.0300 0.0007
C 1.318 0.196 -2.049 1.263 0.216 -2.069 -0.0242 0.0025 -0.0239 0.0009
O 0.584 -1.754 -3.010 0.556 -1.720 -3.042 0.0067 0.0108 0.0033 0.0000
O 1.050 2.488 -3.166 1.046 2.485 -3.178 -0.0035 -0.0105 -0.0009 0.0000
C -0.176 2.389 -5.597 -0.137 2.438 -5.611 0.0406 0.0125 0.0030 0.0011
H -7.780 1.039 2.898 -7.761 1.080 2.920 -0.0064 0.0105 0.0029 0.0002
H -6.604 -1.625 4.625 -6.642 -1.510 4.696 0.0004 0.0109 -0.0055 0.0004
H -6.780 -1.682 1.365 -6.851 -1.730 1.377 -0.0029 -0.0039 -0.0086 0.0001
H 0.900 4.055 1.378 0.878 4.069 1.418 -0.0010 -0.0067 0.0066 0.0001
H 1.854 2.335 4.079 1.823 2.285 4.056 -0.0006 -0.0037 -0.0028 0.0001
H 4.338 1.298 0.243 4.326 1.319 0.221 -0.0077 -0.0001 -0.0020 0.0001
H 3.694 -1.891 3.475 3.707 -1.895 3.538 0.0113 0.0047 0.0285 0.0010
H 0.995 -3.010 1.884 1.050 -3.076 1.910 0.0107 -0.0030 0.0010 0.0004
H 3.756 -4.233 -1.452 3.783 -4.226 -1.437 0.0095 0.0070 0.0126 0.0002
H 5.160 -5.167 1.038 5.211 -5.190 1.103 0.0123 -0.0346 0.0226 0.0014
H -0.222 4.303 -6.248 -0.187 4.388 -6.232 -0.0013 0.0110 -0.0013 0.0004
H 1.012 1.318 -6.866 0.957 1.286 -6.914 -0.0025 -0.0062 -0.0038 0.0003
H -1.994 1.664 -5.469 -2.036 1.673 -5.460 -0.0312 -0.0168 0.0037 0.0006

Sum of the work: 0.0117 hartree. Energy above the relaxed shape: 0.0115 hartree

**CC(C)c1ccc(S(C)(=O)=O)cc1**

27
positions, relaxed positions, forces, work
C -6.410 -1.416 -0.211 -6.410 -1.416 -0.211 -0.0002 0.0000 0.0002 0.0000
C -4.096 -1.763 -1.900 -4.096 -1.763 -1.900 0.0002 -0.0005 0.0001 0.0000
C -3.554 -4.566 -2.335 -3.554 -4.566 -2.335 -0.0003 -0.0001 0.0005 0.0000
C -1.822 -0.416 -0.824 -1.822 -0.416 -0.824 -0.0002 -0.0089 0.0118 0.0000
C -0.697 1.573 -2.140 -0.697 1.573 -2.140 0.0152 0.0108 0.0048 0.0000
C 1.387 2.839 -1.164 1.387 2.839 -1.164 0.0142 -0.0209 0.0462 0.0000
C 2.456 2.022 1.389 2.359 2.095 1.157 -0.0386 0.0524 -0.1239 0.0182
S 5.016 3.668 2.404 5.016 3.668 2.404 0.0198 0.0018 0.0226 0.0000
C 7.590 1.912 1.200 7.590 1.912 1.200 0.0010 0.0016 -0.0018 0.0000
O 4.999 3.351 5.095 4.999 3.351 5.095 0.0057 0.0039 0.0053 0.0000
O 5.129 6.139 1.304 5.129 6.139 1.304 -0.0042 -0.0044 -0.0018 0.0000
C 1.266 0.124 2.515 1.266 0.124 2.515 -0.0012 -0.0311 0.0442 0.0000
C -0.815 -1.118 1.514 -0.815 -1.118 1.514 -0.0095 0.0000 -0.0130 0.0000
H -6.110 -2.294 1.629 -6.110 -2.294 1.629 0.0001 0.0001 -0.0001 0.0000
H -8.063 -2.294 -1.068 -8.063 -2.294 -1.068 -0.0001 -0.0001 -0.0001 0.0000
H -6.816 0.578 0.097 -6.816 0.578 0.097 -0.0001 0.0001 0.0000 0.0000
H -4.503 -0.900 -3.730 -4.503 -0.900 -3.730 -0.0001 0.0003 -0.0004 0.0000
H -1.918 -4.829 -3.554 -1.918 -4.829 -3.554 0.0003 -0.0001 -0.0002 0.0000
H -5.176 -5.480 -3.216 -5.176 -5.480 -3.216 0.0001 0.0001 0.0001 0.0000
H -3.180 -5.526 -0.549 -3.180 -5.526 -0.549 0.0000 0.0003 -0.0004 0.0000
H -1.470 2.146 -3.943 -1.470 2.146 -3.943 0.0001 0.0007 -0.0004 0.0000
H 2.235 4.407 -2.159 2.235 4.407 -2.159 0.0011 0.0000 0.0017 0.0000
H 7.459 -0.022 1.875 7.459 -0.022 1.875 -0.0003 0.0002 0.0002 0.0000
H 9.284 2.821 1.930 9.284 2.821 1.930 0.0000 0.0000 -0.0002 0.0000
H 7.554 1.994 -0.852 7.554 1.994 -0.852 0.0004 -0.0003 0.0002 0.0000
H 2.024 -0.384 4.342 2.024 -0.384 4.342 -0.0039 -0.0064 0.0041 0.0000
H -1.669 -2.642 2.576 -1.669 -2.642 2.576 0.0006 0.0006 0.0001 0.0000

Sum of the work: 0.0182 hartree. Energy above the relaxed shape: 0.0193 hartree

**C/N=C/CCC(=O)O**

17
positions, relaxed positions, forces, work
C -2.821 -3.898 -1.112 -2.821 -3.898 -1.112 0.0002 0.0007 -0.0011 0.0000
N -1.427 -1.643 -0.412 -1.427 -1.643 -0.412 -0.0031 -0.0014 -0.0055 0.0000
C 0.116 -0.722 -1.996 0.116 -0.722 -1.996 -0.0012 -0.0013 -0.0002 0.0000
C 1.638 1.607 -1.483 1.638 1.607 -1.483 0.0004 -0.0007 0.0006 0.0000
C 0.859 3.144 0.837 0.859 3.144 0.837 0.0024 0.0047 -0.0005 0.0000
C 1.741 2.058 3.344 1.741 2.058 3.344 -0.0192 -0.0154 -0.0151 0.0000
O 3.315 3.073 4.630 3.315 3.073 4.630 -0.0103 -0.0163 0.0026 0.0000
O 0.512 -0.174 3.896 0.645 -0.103 4.060 0.1164 0.0675 0.1319 0.0210
H -2.369 -4.546 -3.021 -2.369 -4.546 -3.021 -0.0001 -0.0003 -0.0001 0.0000
H -2.396 -5.392 0.234 -2.396 -5.392 0.234 0.0001 -0.0001 0.0001 0.0000
H -4.835 -3.501 -0.988 -4.835 -3.501 -0.988 0.0003 -0.0001 0.0000 0.0000
H 0.389 -1.614 -3.844 0.389 -1.614 -3.844 0.0006 0.0000 -0.0001 0.0000
H 3.631 1.069 -1.364 3.631 1.069 -1.364 0.0000 0.0001 -0.0001 0.0000
H 1.493 2.805 -3.156 1.493 2.805 -3.156 -0.0001 0.0004 -0.0002 0.0000
H -1.193 3.336 0.869 -1.193 3.336 0.869 0.0002 -0.0003 0.0004 0.0000
H 1.688 5.018 0.706 1.688 5.018 0.706 -0.0004 0.0003 -0.0007 0.0000
H -0.469 -0.690 2.695 -0.469 -0.690 2.695 -0.0862 -0.0378 -0.1121 0.0000

Sum of the work: 0.0210 hartree. Energy above the relaxed shape: 0.0187 hartree

**CC(=O)CCOP(=O)(O)O**

19
positions, relaxed positions, forces, work
C -1.610 -1.001 -4.471 -1.758 -0.829 -4.388 -0.0789 0.3782 0.2015 0.0467
C -1.624 -1.325 -1.318 -1.560 -1.358 -1.619 0.0226 0.0100 -0.1611 0.0248
O -0.736 -3.309 -0.829 -0.658 -3.312 -0.808 0.0155 -0.0468 0.0555 0.0013
C -2.608 0.743 0.118 -2.587 0.658 0.141 -0.0496 -0.0717 0.0239 0.0028
C -1.549 0.732 2.582 -1.604 0.515 2.830 -0.0507 -0.0699 0.1326 0.0254
O 0.827 1.704 3.019 0.824 1.677 3.137 0.0057 0.0164 -0.0027 -0.0004
P 3.095 0.642 1.517 3.162 0.731 1.546 0.0830 0.0506 -0.0384 0.0045
O 3.240 1.310 -1.232 3.040 1.336 -1.146 -0.0149 -0.0166 0.0400 0.0030
O 5.425 2.028 3.047 5.388 1.990 3.050 -0.0979 -0.0720 0.0530 0.0033
O 3.370 -2.185 2.238 3.484 -2.149 2.204 0.0022 -0.0046 0.0043 0.0000
H -3.642 0.005 -4.948 -3.573 0.024 -4.855 0.0355 -0.0274 0.0121 0.0015
H -1.702 -2.416 -5.156 -1.458 -2.548 -5.467 0.0026 -0.3250 -0.1624 0.0470
H -0.581 0.665 -5.069 -0.277 0.533 -4.830 0.0227 -0.0149 -0.0014 0.0043
H -4.665 0.146 0.039 -4.638 0.388 0.170 0.0162 0.0244 0.0085 0.0037
H -2.114 2.365 -0.589 -2.237 2.520 -0.664 0.0091 0.0924 -0.0615 0.0089
H -1.665 -1.437 3.258 -1.504 -1.444 3.458 0.0114 0.0421 -0.0101 -0.0002
H -2.744 1.600 4.140 -2.841 1.556 4.092 0.0098 -0.0022 -0.0268 0.0002
H 6.488 2.819 2.029 6.495 2.877 1.918 0.0596 0.0446 -0.0651 0.0051
H 2.239 -3.174 1.203 2.299 -3.159 1.231 -0.0040 -0.0075 -0.0018 -0.0002

Sum of the work: 0.1817 hartree. Energy above the relaxed shape: 0.1721 hartree

**O=C/C=C\[C@@H](O)C(F)(F)F**

15
positions, relaxed positions, forces, work
O -3.288 -0.584 3.179 -3.267 -0.560 3.202 0.0005 -0.0032 0.0027 0.0000
C -3.821 1.279 1.944 -3.839 1.293 1.964 -0.0082 0.0003 0.0094 0.0002
C -2.599 1.982 -0.416 -2.619 2.042 -0.419 -0.0154 0.0312 -0.0229 0.0011
C -0.400 1.133 -1.307 -0.398 1.138 -1.231 -0.0038 -0.0140 0.0201 0.0007
C 1.066 -0.832 0.170 1.146 -0.815 0.165 0.0443 0.0113 -0.0167 0.0019
O 0.078 -3.254 0.158 0.043 -3.224 0.121 -0.0050 0.0005 0.0012 0.0001
C 3.752 -1.051 -1.036 3.733 -1.068 -1.042 -0.0482 -0.0046 -0.0173 0.0005
F 3.499 -1.884 -3.465 3.592 -1.872 -3.426 0.0077 0.0081 0.0117 0.0006
F 4.842 1.217 -1.101 4.882 1.194 -1.073 0.0076 -0.0029 0.0011 0.0002
F 5.127 -2.693 0.170 5.201 -2.655 0.228 0.0174 -0.0035 0.0081 0.0008
H -5.353 2.557 2.632 -5.369 2.534 2.623 0.0077 -0.0045 -0.0048 0.0000
H -3.571 3.502 -1.493 -3.595 3.461 -1.521 0.0062 -0.0131 0.0088 0.0001
H 0.353 1.865 -3.037 0.347 1.837 -3.003 0.0026 0.0012 -0.0058 -0.0001
H 1.485 -0.109 2.068 1.476 -0.176 2.103 -0.0072 -0.0021 0.0012 0.0001
H -1.293 -3.138 1.341 -1.336 -3.130 1.310 -0.0063 -0.0047 0.0033 0.0001

Sum of the work: 0.0063 hartree. Energy above the relaxed shape: 0.0064 hartree